# Conformers, computed (isolated molecules, atoms numbered as in the SMILES, hydrogens last, ±0.1 kcal/mol)

## CO[C@@]1([C@@H](C)Br)C[C@](Cl)(C(=O)O)c2c1cc(C#N)nc2Cl

conformer: shape | energy above the lowest (kcal/mol)
1: C1-O2-C3-C4 178°; O2-C3-C4-C5 64°; C7-C8-C10-O11 98°; C8-C10-O12-H31 177° | 0.00
2: C1-O2-C3-C4 75°; O2-C3-C4-C5 60°; C7-C8-C10-O11 104°; C8-C10-O12-H31 178° | 1.09
3: C1-O2-C3-C4 71°; O2-C3-C4-C5 59°; C7-C8-C10-O11 -71°; C8-C10-O12-H31 -177° | 1.56
4: C1-O2-C3-C4 -179°; O2-C3-C4-C5 -56°; C7-C8-C10-O11 -89°; C8-C10-O12-H31 -176° | 1.75
5: C1-O2-C3-C4 66°; O2-C3-C4-C5 59°; C7-C8-C10-O11 -62°; C8-C10-O12-H31 6° | 1.87

## CO[C@@]1([C@H](C)Br)C[C@](Cl)(C(=O)O)c2c1cc(C#N)nc2Cl

1: C1-O2-C3-C4 176°; O2-C3-C4-C5 -171°; C7-C8-C10-O11 -78°; C8-C10-O12-H31 -176° | 0.00
2: C1-O2-C3-C4 179°; O2-C3-C4-C5 -170°; C7-C8-C10-O11 105°; C8-C10-O12-H31 178° | 0.24
3: C1-O2-C3-C4 176°; O2-C3-C4-C5 -56°; C7-C8-C10-O11 -110°; C8-C10-O12-H31 -178° | 1.09
4: C1-O2-C3-C4 -179°; O2-C3-C4-C5 -52°; C7-C8-C10-O11 95°; C8-C10-O12-H31 176° | 1.36
5: C1-O2-C3-C4 55°; O2-C3-C4-C5 179°; C7-C8-C10-O11 -69°; C8-C10-O12-H31 -178° | 1.84

## CO[C@@]1(C(C)C)C[C@@H](CSc2ccc3ncnnc3c2)CCCS1

1: C1-O2-C3-C4 53°; O2-C3-C4-C5 59°; C7-C8-C9-S10 -168°; C8-C9-S10-C11 61°; C9-S10-C11-C12 60° | 0.00
2: C1-O2-C3-C4 166°; O2-C3-C4-C5 -70°; C7-C8-C9-S10 -62°; C8-C9-S10-C11 -58°; C9-S10-C11-C12 -32° | 0.14
3: C1-O2-C3-C4 52°; O2-C3-C4-C5 -176°; C7-C8-C9-S10 70°; C8-C9-S10-C11 102°; C9-S10-C11-C12 -179° | 1.49
4: C1-O2-C3-C4 52°; O2-C3-C4-C5 59°; C7-C8-C9-S10 65°; C8-C9-S10-C11 86°; C9-S10-C11-C12 -126° | 1.91
5: C1-O2-C3-C4 52°; O2-C3-C4-C5 59°; C7-C8-C9-S10 69°; C8-C9-S10-C11 -178°; C9-S10-C11-C12 60° | 2.32

## COC1(C(C)C)CCC1

1: C1-O2-C3-C4 64°; O2-C3-C4-C5 53° | 0.00
2: C1-O2-C3-C4 -180°; O2-C3-C4-C5 -62° | 1.00
3: C1-O2-C3-C4 169°; O2-C3-C4-C5 -60° | 1.50
4: C1-O2-C3-C4 103°; O2-C3-C4-C5 59° | 2.15
5: C1-O2-C3-C4 -178°; O2-C3-C4-C5 -171° | 2.72

## CO[C@@]1(C(C)C)c2onnc2CCCC[C@@]1(N)N(N)P(C)C

1: C1-O2-C3-C4 -60°; O2-C3-C4-C5 -155°; C15-C16-N17-H41 44°; C15-C16-N18-N19 47°; C16-N18-N19-H43 56°; hydrogen bond N19-H···O2 2.11 Å | 0.00
2: C1-O2-C3-C4 45°; O2-C3-C4-C5 -176°; C15-C16-N17-H41 -171°; C15-C16-N18-N19 -34°; C16-N18-N19-H43 -46° | 3.87
3: C1-O2-C3-C4 -47°; O2-C3-C4-C5 71°; C15-C16-N17-H41 -58°; C15-C16-N18-N19 -68°; C16-N18-N19-H43 116° | 4.78
4: C1-O2-C3-C4 -52°; O2-C3-C4-C5 -150°; C15-C16-N17-H41 58°; C15-C16-N18-N19 46°; C16-N18-N19-H43 -60°; hydrogen bond N19-H···O2 2.07 Å | 6.49
5: C1-O2-C3-C4 -55°; O2-C3-C4-C5 -46°; C15-C16-N17-H41 -172°; C15-C16-N18-N19 54°; C16-N18-N19-H43 -50°; hydrogen bond N19-H···O2 2.18 Å | 6.52

## CO[C@@]1([C@@H](C)CF)C[C@@H](B(O)O)SS[C@@H](Cl)C1

1: C1-O2-C3-C4 52°; O2-C3-C4-C5 51°; C3-C4-C6-F7 -76°; C8-C9-B10-O11 -74°; C9-B10-O11-H30 -3° | 0.00
2: C1-O2-C3-C4 -57°; O2-C3-C4-C5 -45°; C3-C4-C6-F7 75°; C8-C9-B10-O11 115°; C9-B10-O11-H30 -2° | 1.28
3: C1-O2-C3-C4 -61°; O2-C3-C4-C5 180°; C3-C4-C6-F7 162°; C8-C9-B10-O11 17°; C9-B10-O11-H30 176° | 1.74
4: C1-O2-C3-C4 -59°; O2-C3-C4-C5 -40°; C3-C4-C6-F7 -72°; C8-C9-B10-O11 -70°; C9-B10-O11-H30 180° | 2.72